Computed proton affinities of CC(C)(CC#N)C(=O)O (isolated molecules, 298.15 K, machine-learned potential, ±0.5 kcal/mol):

| ion formed | atom | proton affinity (kcal/mol) |
| --- | --- | --- |
| CC(C)(CC#[NH+])C(=O)O | N | 195.1 |
| CC(C)(CC#N)C(O)=[OH+] | O | 191.0 |
| CC(C)(CC#N)C(=O)[OH2+] | O | 175.2 |